Computed geometry and vibrations of O=CC(C=O)/C=C\Cl, C5H5ClO2 (gas phase, Å, at the energy minimum)

13
C5H5ClO2
O -0.6574 -2.4754 0.3553
C -0.7588 -1.3332 -0.0091
C 0.3626 -0.3127 0.1905
C 1.5924 -0.8334 -0.5379
O 2.2368 -0.1765 -1.3136
C -0.0121 1.0707 -0.2189
C -0.9652 1.7848 0.3717
Cl -1.8605 1.1915 1.7253
H -1.6559 -0.9629 -0.5314
H 0.5992 -0.3646 1.2589
H 1.8486 -1.8780 -0.3051
H 0.5171 1.5100 -1.0537
H -1.2468 2.7797 0.0679

Vibrational wavenumbers, cm⁻¹: 41, 88, 116, 140, 214, 221, 320, 473, 509, 623, 707, 731, 767, 861, 884, 953, 1059, 1065, 1128, 1204, 1227, 1270, 1362, 1401, 1414, 1672, 1761, 1790, 2963, 2987, 3031, 3193, 3235
Zero-point energy: 235.7 kJ/mol
Entropy at 298.15 K (vibrations below 60 cm^-1 counted as 60): 387.7 J/(mol K)
Rotational constants (GHz): 2.567, 1.121, 0.822